# Calculated conformers of C[C@H]1CN(C)CC[C@@H]2C[C@H](O)SC[C@@H]21 (isolated molecules, atoms numbered as in the SMILES, hydrogens last, from a machine-learned potential, ±0.004 eV)

conformer	shape	energy above the lowest (eV)
1	C9-C10-O11-H32 -173°; C7 on C8 axial; O11 on C10 axial; C2 on C14 equatorial	0.000
2	C9-C10-O11-H32 -177°	0.060
3	C9-C10-O11-H32 -172°	0.082
4	C9-C10-O11-H32 -173°	0.112
5	C9-C10-O11-H32 81°	0.131